Bond strengths (computed, gas phase, 298.15 K, some bonds left out, from a machine-learned potential, ±2 kJ/mol)

O=C(Nc1ccccc1)Nc1cnccn1:

bond	radicals formed	bond dissociation enthalpy (kJ/mol)
C-N	O=[C]Nc1cnccn1 + [NH]c1ccccc1	357
C-N	O=[C]Nc1ccccc1 + [NH]c1cnccn1	366
N-H	O=C([N]c1ccccc1)Nc1cnccn1 + [H]	398
N-H	O=C([N]c1cnccn1)Nc1ccccc1 + [H]	429
C-H	O=C(Nc1ccccc1)Nc1[c]nccn1 + [H]	444
C-N	[NH]C(=O)Nc1ccccc1 + [c]1cnccn1	450
C-N	[NH]C(=O)Nc1cnccn1 + [c]1ccccc1	455
C-H	O=C(Nc1ccccc1)Nc1cnc[c]n1 + [H]	456
C-H	O=C(Nc1ccccc1)Nc1cn[c]cn1 + [H]	461
C-H	O=C(Nc1c[c]ccc1)Nc1cnccn1 + [H]	471
C-H	O=C(Nc1[c]cccc1)Nc1cnccn1 + [H]	474
C-H	O=C(Nc1cc[c]cc1)Nc1cnccn1 + [H]	475

C=CCOC(C=C)c1ccc([N+](=O)[O-])cc1:

bond	radicals formed	bond dissociation enthalpy (kJ/mol)
C-O	C=CC[O] + C=C[CH]c1ccc([N+](=O)[O-])cc1	270
C-O	[CH2]C=C + C=CC([O])c1ccc([N+](=O)[O-])cc1	304
C-N	C=CCOC(C=C)c1cc[c]cc1 + O=[N+][O-]	308
C-H	C=CCO[C](C=C)c1ccc([N+](=O)[O-])cc1 + [H]	330
C-H	C=C[CH]OC(C=C)c1ccc([N+](=O)[O-])cc1 + [H]	340
C-C	C=CCO[CH]c1ccc([N+](=O)[O-])cc1 + [CH]=C	347
C-C	C=C[CH]OCC=C + O=[N+]([O-])c1cc[c]cc1	358
C-C	[CH]=C + [CH2]OC(C=C)c1ccc([N+](=O)[O-])cc1	409
C-H	C=[C]COC(C=C)c1ccc([N+](=O)[O-])cc1 + [H]	455
C-H	C=[C]C(OCC=C)c1ccc([N+](=O)[O-])cc1 + [H]	458
C-H	[CH]=CC(OCC=C)c1ccc([N+](=O)[O-])cc1 + [H]	466
C-H	[CH]=CCOC(C=C)c1ccc([N+](=O)[O-])cc1 + [H]	467
C-H	C=CCOC(C=C)c1[c]cc([N+](=O)[O-])cc1 + [H]	476
C-H	C=CCOC(C=C)c1c[c]c([N+](=O)[O-])cc1 + [H]	482

CC(C)c1c[nH]c2cc(-c3ccccc3)ccc12:

bond	radicals formed	bond dissociation enthalpy (kJ/mol)
C-C	[CH3] + C[CH]c1c[nH]c2cc(-c3ccccc3)ccc12	319
C-H	C[C](C)c1c[nH]c2cc(-c3ccccc3)ccc12 + [H]	365
N-H	CC(C)C1=C[N]c2cc(-c3ccccc3)ccc21 + [H]	375
C-H	[CH2]C(C)c1c[nH]c2cc(-c3ccccc3)ccc12 + [H]	426
C-C	C[CH]C + [c]1c[nH]c2cc(-c3ccccc3)ccc12	453
C-H	CC(C)c1c[nH]c2cc(-c3c[c]ccc3)ccc12 + [H]	470
C-H	CC(C)c1c[nH]c2cc(-c3[c]cccc3)ccc12 + [H]	470
C-H	CC(C)c1c[nH]c2cc(-c3ccccc3)c[c]c12 + [H]	471
C-H	CC(C)c1c[nH]c2cc(-c3ccccc3)[c]cc12 + [H]	472
C-H	CC(C)c1c[nH]c2cc(-c3cc[c]cc3)ccc12 + [H]	472
C-H	CC(C)c1c[nH]c2[c]c(-c3ccccc3)ccc12 + [H]	474
C-C	CC(C)c1c[nH]c2c[c]ccc12 + [c]1ccccc1	495

CC(C)(C)C1COC(S)C1:

bond	radicals formed	bond dissociation enthalpy (kJ/mol)
C-S	CC(C)(C)C1C[CH]OC1 + [SH]	301
C-C	C[C](C)C + SC1C[CH]CO1	350
C-C	[CH3] + C[C](C)C1COC(S)C1	362
S-H	CC(C)(C)C1COC([S])C1 + [H]	368
C-H	CC(C)(C)C1CO[C](S)C1 + [H]	387
C-H	CC(C)(C)C1[CH]OC(S)C1 + [H]	394
C-H	CC(C)(C)[C]1COC(S)C1 + [H]	400
C-H	CC(C)(C)C1[CH]C(S)OC1 + [H]	405
C-H	[CH2]C(C)(C)C1COC(S)C1 + [H]	426

N#Cc1ccc(C2NC2CF)cc1:

bond	radicals formed	bond dissociation enthalpy (kJ/mol)
C-H	N#Cc1ccc([C]2NC2CF)cc1 + [H]	403
N-H	N#Cc1ccc(C2[N]C2CF)cc1 + [H]	408
C-C	N#Cc1ccc(C2[CH]N2)cc1 + [CH2]F	411
C-H	N#Cc1ccc(C2NC2[CH]F)cc1 + [H]	416
C-H	N#Cc1ccc(C2N[C]2CF)cc1 + [H]	435
C-F	[CH2]C1NC1c1ccc(C#N)cc1 + [F]	454
C-C	N#Cc1cc[c]cc1 + FCC1[CH]N1	464
C-H	N#Cc1c[c]c(C2NC2CF)cc1 + [H]	475
C-H	N#Cc1[c]cc(C2NC2CF)cc1 + [H]	479
C-C	[C]#N + FCC1NC1c1cc[c]cc1	563

CSCC[N+](C)(C)[O-]:

bond	radicals formed	bond dissociation enthalpy (kJ/mol)
C-S	[CH3] + C[N+](C)([O-])CC[S]	297
C-S	C[S] + [CH2]C[N+](C)(C)[O-]	304
C-C	[CH2]SC + [CH2][N+](C)(C)[O-]	347
C-H	CS[CH]C[N+](C)(C)[O-] + [H]	378
C-H	[CH2]SCC[N+](C)(C)[O-] + [H]	391
C-H	CSC[CH][N+](C)(C)[O-] + [H]	417
C-H	[CH2][N+](C)([O-])CCSC + [H]	426

Cc1ccc(F)[nH]1:

bond	radicals formed	bond dissociation enthalpy (kJ/mol)
N-H	CC1=CC=C(F)[N]1 + [H]	346
C-H	[CH2]c1ccc(F)[nH]1 + [H]	363
C-C	[CH3] + Fc1cc[c][nH]1	467
C-H	Cc1[c]cc(F)[nH]1 + [H]	499
C-H	Cc1c[c]c(F)[nH]1 + [H]	507
C-F	Cc1cc[c][nH]1 + [F]	540

FCOc1cccc(F)c1:

bond	radicals formed	bond dissociation enthalpy (kJ/mol)
C-O	[CH2]F + [O]c1cccc(F)c1	310
C-O	[O]CF + Fc1c[c]ccc1	412
C-H	F[CH]Oc1cccc(F)c1 + [H]	419
C-H	FCOc1c[c]cc(F)c1 + [H]	473
C-H	FCOc1[c]ccc(F)c1 + [H]	479
C-F	[F] + [CH2]Oc1cccc(F)c1	483
C-H	FCOc1cc[c]c(F)c1 + [H]	486
C-H	FCOc1[c]c(F)ccc1 + [H]	487
C-F	FCOc1c[c]ccc1 + [F]	528